Distorted molecules: computed forces (kcal/mol/Å, ±0.2) and positions (Å); atoms in the order of the SMILES, hydrogens last

CC(=O)C[C@@H](Cc1ccc(Cl)cc1)OC(C)=O

Energy above the relaxed shape: 161.8 kcal/mol

C1: force (-99.7, 73.4, -82.7); at (0.133, -0.812, -3.386)
C2: force (159.1, 70.6, 79.0); at (0.871, -0.244, -2.337)
O3: force (-110.2, -81.5, -2.6); at (1.869, 0.626, -2.440)
C4: force (-59.2, 35.5, -55.7); at (0.690, -0.944, -0.925)
C5: force (-21.1, 18.4, 58.8); at (1.447, -0.297, 0.129)
C6: force (156.8, 102.5, -38.9); at (1.028, 1.074, 0.469)
C7: force (-177.0, -2.1, 25.1); at (-0.291, 1.526, 0.392)
C8: force (92.3, 10.9, 9.6); at (-0.995, 2.001, -0.761)
C9: force (4.5, -103.2, 171.5); at (-2.311, 2.370, -0.783)
C10: force (96.3, 38.7, -6.3); at (-3.151, 1.924, 0.365)
Cl11: force (-48.5, 6.7, -4.4); at (-4.767, 2.264, 0.376)
C12: force (26.6, 69.4, -208.1); at (-2.522, 1.506, 1.618)
C13: force (162.7, -46.0, 39.1); at (-1.236, 1.246, 1.495)
O14: force (87.4, -51.5, -85.5); at (0.961, -0.929, 1.469)
C15: force (-172.2, 23.1, 233.2); at (1.766, -2.093, 1.452)
C16: force (208.7, -51.8, -107.0); at (1.227, -2.784, 3.025)
O17: force (94.5, -35.9, -105.2); at (2.539, -2.569, 0.786)
H18: force (-4.3, -20.5, 44.1); at (0.366, -0.344, -4.427)
H19: force (66.9, -34.8, -16.0); at (-1.046, -0.402, -3.147)
H20: force (-4.7, -26.7, 3.3); at (0.169, -1.864, -3.429)
H21: force (35.6, -17.6, -7.8); at (-0.429, -0.832, -0.678)
H22: force (-5.7, -20.4, 0.8); at (1.028, -1.943, -1.086)
H23: force (-10.8, 3.2, 8.6); at (2.531, -0.406, 0.001)
H24: force (-30.4, -35.5, 24.4); at (1.644, 1.789, -0.288)
H25: force (-34.0, -20.2, -15.8); at (1.639, 1.430, 1.377)
H26: force (-27.0, 1.0, 0.5); at (-0.253, 2.223, -1.564)
H27: force (-64.8, 60.7, -116.4); at (-2.735, 2.777, -1.537)
H28: force (-107.5, -64.1, 139.0); at (-3.100, 1.132, 2.247)
H29: force (-36.6, 34.0, -35.6); at (-0.653, 0.662, 2.358)
H30: force (-137.6, -25.0, -8.8); at (0.271, -2.836, 2.937)
H31: force (19.3, 28.7, 41.4); at (1.522, -2.036, 3.665)
H32: force (-59.6, 59.8, 18.2); at (1.962, -3.791, 2.987)

COCC1C=C1

Energy above the relaxed shape: 5.0 kcal/mol

C1: force (10.8, -11.4, 7.0); at (0.057, -0.615, -2.315)
O2: force (-26.7, -3.6, -9.6); at (-0.504, -0.511, -1.039)
C3: force (-1.9, 17.1, 33.1); at (0.431, -0.195, -0.077)
C4: force (10.5, -78.4, -27.8); at (-0.263, -0.095, 1.296)
C5: force (56.5, -5.9, 38.8); at (0.155, 0.897, 2.304)
C6: force (-74.0, 49.7, -21.4); at (-0.963, 1.082, 1.755)
H7: force (2.4, -1.6, -4.1); at (0.803, -1.415, -2.311)
H8: force (1.5, 8.7, -4.4); at (0.558, 0.301, -2.601)
H9: force (-6.5, 0.8, -4.7); at (-0.720, -0.868, -3.014)
H10: force (3.1, -1.8, 3.2); at (1.229, -0.942, -0.069)
H11: force (6.4, 3.1, -2.9); at (0.864, 0.788, -0.280)
H12: force (9.9, 29.4, -7.3); at (-0.636, -1.121, 1.628)
H13: force (-1.3, 3.1, -1.8); at (0.899, 1.120, 3.046)
H14: force (9.4, -9.3, 1.7); at (-1.850, 1.705, 1.642)

CS(=O)(=O)[C@@H](Br)CC(F)F

Energy above the relaxed shape: 248.0 kcal/mol

C1: force (69.9, 123.0, 348.1); at (-0.709, -2.625, 0.331)
S2: force (-151.4, -136.4, -86.1); at (-0.919, -0.588, 0.447)
O3: force (46.9, 36.4, 104.1); at (-0.726, -0.130, 1.721)
O4: force (36.6, -8.5, 2.2); at (-2.226, -0.260, -0.126)
C5: force (213.9, 82.1, -49.8); at (0.235, -0.212, -0.644)
Br6: force (-13.8, 8.9, 33.2); at (0.341, -1.005, -2.476)
C7: force (-538.1, -353.4, 561.5); at (0.509, 1.484, -0.811)
C8: force (-251.5, 62.1, 35.1); at (0.826, 2.119, 0.407)
F9: force (50.2, 51.6, 6.3); at (0.602, 3.411, 0.022)
F10: force (260.1, -44.5, 74.6); at (1.831, 1.660, 0.841)
H11: force (49.1, 15.1, -50.9); at (-1.557, -2.909, 1.184)
H12: force (-47.7, -75.7, -209.7); at (-1.006, -2.900, -0.487)
H13: force (-79.2, 0.6, -71.1); at (0.428, -2.780, 1.034)
H14: force (-68.6, -7.9, -24.4); at (1.346, -0.443, -0.156)
H15: force (367.8, 229.5, -641.3); at (0.846, 1.726, -1.436)
H16: force (69.1, 23.8, 15.0); at (-0.708, 1.571, -1.065)
H17: force (-13.5, -6.7, -46.8); at (0.183, 2.085, 1.364)